## Calculated isomers (isolated molecules, 298.15 K)

### C4H7BN2O2S (±0.5 kcal/mol)

| isomer | enthalpy above the lowest of these (kcal/mol) |
| --- | --- |
| N[C@H](B(O)O)c1cscn1 | 0.0 |
| NN(B(O)O)c1ccsc1 | 6.8 |

### C9H9N (±0.5 kcal/mol)

| isomer | enthalpy above the lowest of these (kcal/mol) |
| --- | --- |
| N=C/C=C/c1ccccc1 | 0.0 |
| C#Cc1ncccc1CC | 21.9 |
| NCC#Cc1ccccc1 | 20.6 |
| C#CCC(=C)/C=C/CC#N | 50.4 |

### C14H29FSi (±0.3 kcal/mol)

| isomer | enthalpy above the lowest of these (kcal/mol) |
| --- | --- |
| CCC(C)(C)C[Si](C)(C)[C@H]1CCC[C@@H](F)C1 | 0.0 |
| CCC(C)(C)C[Si](C)(C)[C@H]1CCC[C@H](F)C1 | 0.1 |

### C15H14N6 (±0.3 kcal/mol)

| isomer | enthalpy above the lowest of these (kcal/mol) |
| --- | --- |
| C(=N\[C@H](Cc1ccccn1)n1cnnn1)/c1ccccc1 | 0.0 |
| C(=N/[C@H](Cc1ccccn1)n1cnnn1)/c1ccccc1 | 5.1 |

### C5H4F4O (±0.5 kcal/mol)

| isomer | enthalpy above the lowest of these (kcal/mol) |
| --- | --- |
| O=C[C@H](F)/C=C/C(F)(F)F | 0.7 |
| O=C=C(CCF)C(F)(F)F | 0.0 |
| F[C@H]1[C@H]2[C@H](OC(F)(F)F)[C@@H]12 | 29.8 |
| C#C[C@H](F)COC(F)(F)F | 23.6 |

### C5H7F3N2O2 (±0.2 kcal/mol)

| isomer | enthalpy above the lowest of these (kcal/mol) |
| --- | --- |
| O=CO[C@H]1N[C@@H](F)N[C@H]1C(F)F | 3.7 |
| O=CO[C@H]1N[C@H](F)N[C@H]1C(F)F | 0.0 |
| O=CO[C@H]1N[C@@H](F)N[C@@H]1C(F)F | 0.5 |
| O=CO[C@H]1N[C@H](F)N[C@@H]1C(F)F | 2.0 |